## Computed reaction enthalpies from bond strengths (isolated molecules, 298.15 K, bond dissociation enthalpies in kJ/mol, machine-learned potential, ±1.9 kJ/mol)

C#Cc1ccoc1 + Cl -> C#Cc1ccoc1Cl + [H][H]; broken C-H in C#Cc1ccoc1 505, Cl-H in Cl 431; formed C-Cl in C#Cc1ccoc1Cl 426, H-H in [H][H] 435; ΔH 936 - 861 = 75 kJ/mol